Calculated reaction enthalpies from bond strengths (gas phase, 298.15 K, bond dissociation enthalpies in kcal/mol, ±0.5 kcal/mol)

CC(C(=O)O)[N+](=O)[O-] + N → CC(N)C(=O)O + O=[NH+][O-]
Broken: C-N in CC(C(=O)O)[N+](=O)[O-] 49.6, N-H in N 107.2
Formed: C-N in CC(N)C(=O)O 79.6, N-H in O=[NH+][O-] 70.4
ΔH = 156.8 - 150.0 = 6.8 kcal/mol

CC(C(=O)O)c1ccc(N)cc1 + CCl → C + Nc1ccc(C(CCl)C(=O)O)cc1
Broken: H-C in CC(C(=O)O)c1ccc(N)cc1 102.4, C-Cl in CCl 83.6
Formed: H-C in C 104.7, C-Cl in Nc1ccc(C(CCl)C(=O)O)cc1 85.5
ΔH = 186.0 - 190.2 = -4.2 kcal/mol

CC(C(=O)O)c1ccc([N+](=O)[O-])cc1 + Cl → O=C(O)Cl + CCc1ccc([N+](=O)[O-])cc1
Broken: C-C in CC(C(=O)O)c1ccc([N+](=O)[O-])cc1 77.6, Cl-H in Cl 103.0
Formed: C-Cl in O=C(O)Cl 84.1, C-H in CCc1ccc([N+](=O)[O-])cc1 86.7
ΔH = 180.6 - 170.8 = 9.8 kcal/mol

CC(C(=O)O)c1ccncc1 + O → CC(O)C(=O)O + c1ccncc1
Broken: C-C in CC(C(=O)O)c1ccncc1 93.9, O-H in O 118.6
Formed: C-O in CC(O)C(=O)O 89.0, C-H in c1ccncc1 111.9
ΔH = 212.5 - 200.9 = 11.6 kcal/mol

CC(C)C(CBr)C(=O)O + ClCl → O=C(O)C(Cl)CBr + CC(C)Cl
Broken: C-C in CC(C)C(CBr)C(=O)O 80.0, Cl-Cl in ClCl 57.8
Formed: C-Cl in O=C(O)C(Cl)CBr 73.5, C-Cl in CC(C)Cl 85.3
ΔH = 137.8 - 158.8 = -21.0 kcal/mol